**Calculated conformers of C=CN1CSc2noc(/N=N/c3nnon3)c2[C@H]1[P@@](C)COC (gas phase, atoms numbered as in the SMILES, hydrogens last, ±0.4 kJ/mol)**

conformer	shape	relative energy (kJ/mol)
1	C1-C2-N3-C4 9°; O8-C9-N10-N11 5°; N10-N11-C12-N13 6°; C17-C18-P19-C20 174°; C18-P19-C21-O22 -44°	0.0
2	C1-C2-N3-C4 -7°; O8-C9-N10-N11 6°; N10-N11-C12-N13 178°; C17-C18-P19-C20 -88°; C18-P19-C21-O22 -68°	0.0
3	C1-C2-N3-C4 9°; O8-C9-N10-N11 3°; N10-N11-C12-N13 -168°; C17-C18-P19-C20 175°; C18-P19-C21-O22 -44°	4.9
4	C1-C2-N3-C4 -5°; O8-C9-N10-N11 4°; N10-N11-C12-N13 -2°; C17-C18-P19-C20 -53°; C18-P19-C21-O22 -64°	9.2